Geometry (calculated, isolated molecules, Å, at the energy minimum)

Cc1nc(C(N)=O)co1, C5H6N2O2:

Rotational constants (GHz): 4.286, 1.092, 0.875

15
Cc1nc(C(N)=O)co1 C5H6N2O2
C 0.841 -1.458 -2.161
C 0.160 -0.595 -1.170
N 0.511 -0.325 0.043
C -0.483 0.532 0.511
C -0.486 1.105 1.874
N 0.558 0.701 2.633
O -1.360 1.863 2.253
C -1.391 0.730 -0.467
O -0.993 0.012 -1.555
H 0.188 -2.272 -2.471
H 1.738 -1.867 -1.710
H 1.110 -0.884 -3.045
H 1.255 0.094 2.243
H 0.647 1.063 3.563
H -2.296 1.300 -0.542

CC[C@@H](CC(C)=O)OC(C)=O, C8H14O3:

Rotational constants (GHz): 1.297, 0.917, 0.664

25
CC[C@@H](CC(C)=O)OC(C)=O C8H14O3
C 2.008 -2.235 -0.425
C 1.234 -1.647 0.745
C 0.191 -0.637 0.310
C -0.622 -0.112 1.490
C -1.624 0.951 1.085
C -2.946 0.479 0.547
O -1.348 2.127 1.192
O 0.900 0.463 -0.290
C 0.279 1.108 -1.297
C 1.060 2.313 -1.719
O -0.774 0.757 -1.767
H 1.336 -2.731 -1.126
H 2.734 -2.969 -0.081
H 2.544 -1.457 -0.965
H 1.915 -1.161 1.447
H 0.722 -2.440 1.293
H -0.465 -1.070 -0.446
H -1.142 -0.959 1.944
H 0.060 0.325 2.219
H -3.530 1.327 0.206
H -2.782 -0.210 -0.280
H -3.487 -0.055 1.330
H 0.962 3.067 -0.940
H 2.114 2.068 -1.822
H 0.659 2.696 -2.650

OB(O)[C@@H]1CCS[C@@H](O)CC1, C6H13BO3S:

Rotational constants (GHz): 1.860, 0.535, 0.450

24
OB(O)[C@@H]1CCS[C@@H](O)CC1 C6H13BO3S
O -1.666 0.300 -2.992
B -0.517 0.747 -2.412
O 0.410 1.330 -3.231
C -0.350 0.573 -0.846
C 0.993 1.112 -0.347
C 1.270 0.970 1.147
S 1.739 -0.711 1.620
C 0.136 -1.486 1.956
O -0.311 -1.256 3.278
C -1.004 -1.045 1.054
C -0.678 -0.876 -0.431
H -1.674 0.465 -3.937
H 1.199 1.612 -2.768
H -1.140 1.197 -0.405
H 1.814 0.618 -0.877
H 1.047 2.179 -0.592
H 0.427 1.292 1.758
H 2.124 1.586 1.427
H 0.348 -2.549 1.804
H 0.423 -1.434 3.871
H -1.394 -0.110 1.460
H -1.797 -1.782 1.186
H -1.545 -1.191 -1.011
H 0.144 -1.540 -0.714